Deprotonation enthalpies (calculated, isolated molecules, 298.15 K, ±0.019 eV)

**CCCN[N+](=O)[O-]**

| ion formed | atom | deprotonation enthalpy (eV) |
| --- | --- | --- |
| CCC[N-][N+](=O)[O-] | N | 14.801 |

**CCCOC(C)=O**

| ion formed | atom | deprotonation enthalpy (eV) |
| --- | --- | --- |
| [CH2-]C(=O)OCCC | C | 16.140 |

**CCCS(C)(=O)=O**

| ion formed | atom | deprotonation enthalpy (eV) |
| --- | --- | --- |
| [CH2-]S(=O)(=O)CCC | C | 15.918 |
| CC[CH-]S(C)(=O)=O | C | 16.017 |